**Tautomeric equilibria (calculated, gas phase, 298.15 K, ±0.6 kcal/mol)**

| tautomer A | tautomer B | ΔH (A to B) (kcal/mol) | ΔG (A to B) (kcal/mol) |
| --- | --- | --- | --- |
| C#CCC(=O)c1cccc([N+](=O)[O-])c1 | C#CC=C(O)c1cccc([N+](=O)[O-])c1 | 2.0 | 2.1 |
| C#CCC(=O)c1ccccc1 | C#CC=C(O)c1ccccc1 | 2.5 | 2.8 |
| C#Cc1cccc(C(=O)CBr)c1 | C#Cc1cccc(C(O)=CBr)c1 | 7.3 | 7.3 |
| C#Cc1cccc(C(=O)CC(=O)O)c1 | C#Cc1cccc(C(=O)C=C(O)O)c1 | 3.7 | 4.5 |
| C#Cc1cccc(C(=O)CC(=O)O)c1 | C#Cc1cccc(C(O)=CC(=O)O)c1 | -2.7 | -1.9 |
| C#Cc1cccc(C(=O)CC(C)=O)c1 | C#Cc1cccc(C(O)=CC(C)=O)c1 | -3.3 | -3.1 |
| C#Cc1cccc(C(=O)CC(C)=O)c1 | C#Cc1cccc(C(=O)C=C(C)O)c1 | -3.7 | -3.0 |
| C#Cc1cccc(C(=O)CC(C)=O)c1 | C#Cc1cccc(C(O)=CC(=C)O)c1 | 15.1 | 15.7 |
| C#Cc1cccc(C(=O)CC(C)=O)c1 | C#Cc1cccc(C(=O)CC(=C)O)c1 | 11.0 | 11.6 |
| C#Cc1cccc(C(=O)CC(C)C)c1 | C#Cc1cccc(C(O)=CC(C)C)c1 | 11.1 | 10.8 |
| C#Cc1cccc(C(=O)CC(N)=O)c1 | C#Cc1cccc(C(=O)C=C(N)O)c1 | 2.9 | 3.3 |
| C#Cc1cccc(C(=O)CC(N)=O)c1 | C#Cc1cccc(C(O)=CC(N)=O)c1 | -1.3 | -1.0 |
| C#Cc1cccc(C(=O)CC(N)=O)c1 | C#Cc1cccc(C(O)=CC(=N)O)c1 | 12.4 | 13.3 |
| C#Cc1cccc(C(=O)CC(N)=O)c1 | C#Cc1cccc(C(=O)CC(=N)O)c1 | 12.9 | 13.2 |
| C#Cc1cccc(C(=O)CC2CC2)c1 | C#Cc1cccc(C(O)=CC2CC2)c1 | 8.6 | 8.9 |